**Calculated bonds broken and formed (gas phase, 298.15 K, bond dissociation enthalpies in kcal/mol, ±0.5 kcal/mol)**

CC(=O)OC1=CC(=O)OC1=O + hydrogen sulfide, S -> CC(=O)OS + O=C1C=CC(=O)O1
Broken: O-C in CC(=O)OC1=CC(=O)OC1=O 106.2, S-H in hydrogen sulfide, S 90.9
Formed: O-S in CC(=O)OS 61.0, C-H in O=C1C=CC(=O)O1 118.9
ΔH = 197.1 - 179.9 = 17.2 kcal/mol

CCC1=CC(=O)OC1=O + bromine, BrBr -> hydrogen bromide, Br + O=C1C=C(CCBr)C(=O)O1
Broken: H-C in CCC1=CC(=O)OC1=O 102.3, Br-Br in bromine, BrBr 46.0
Formed: H-Br in hydrogen bromide, Br 87.2, C-Br in O=C1C=C(CCBr)C(=O)O1 70.8
ΔH = 148.3 - 158.0 = -9.7 kcal/mol

N#CC1=CC(=O)OC1=O + ammonia, N -> N#CN + O=C1C=CC(=O)O1
Broken: C-C in N#CC1=CC(=O)OC1=O 132.7, N-H in ammonia, N 107.2
Formed: C-N in N#CN 116.9, C-H in O=C1C=CC(=O)O1 118.9
ΔH = 239.9 - 235.8 = 4.1 kcal/mol

N#CCC1=CC(=O)OC1=O + hydrogen bromide, Br -> N#CCBr + O=C1C=CC(=O)O1
Broken: C-C in N#CCC1=CC(=O)OC1=O 102.0, Br-H in hydrogen bromide, Br 87.2
Formed: C-Br in N#CCBr 58.0, C-H in O=C1C=CC(=O)O1 118.9
ΔH = 189.2 - 176.9 = 12.3 kcal/mol

N#Cc1ccc(C2=CC(=O)OC2=O)cc1 + hydrogen fluoride, F -> N#Cc1ccc(F)cc1 + O=C1C=CC(=O)O1
Broken: C-C in N#Cc1ccc(C2=CC(=O)OC2=O)cc1 125.2, F-H in hydrogen fluoride, F 136.3
Formed: C-F in N#Cc1ccc(F)cc1 126.5, C-H in O=C1C=CC(=O)O1 118.9
ΔH = 261.5 - 245.4 = 16.1 kcal/mol

NCC1=CC(=O)OC1=O + hydrogen peroxide, OO -> O=C1C=C(O)C(=O)O1 + NCO
Broken: C-C in NCC1=CC(=O)OC1=O 105.1, O-O in hydrogen peroxide, OO 50.1
Formed: C-O in O=C1C=C(O)C(=O)O1 121.7, C-O in NCO 92.4
ΔH = 155.2 - 214.1 = -58.9 kcal/mol